Conformers of C=C/C=C(/CN)C(=O)CCl, computed (isolated molecules, atoms numbered as in the SMILES, hydrogens last, machine-learned potential, ±0.1 kcal/mol)

conformer	shape	relative energy (kcal/mol)
1	C1-C2-C3-C4 -179°; C3-C4-C5-N6 124°; C4-C5-N6-H17 176°; C3-C4-C7-O8 -32°; C4-C7-C9-Cl10 -61°	0.00
2	C1-C2-C3-C4 180°; C3-C4-C5-N6 -7°; C4-C5-N6-H17 170°; C3-C4-C7-O8 -33°; C4-C7-C9-Cl10 -59°	2.83
3	C1-C2-C3-C4 -38°; C3-C4-C5-N6 -103°; C4-C5-N6-H17 58°; C3-C4-C7-O8 125°; C4-C7-C9-Cl10 -67°	4.60